Conformers (computed, gas phase, atoms numbered as in the SMILES, hydrogens last, from a machine-learned potential, ±0.4 kJ/mol)

CP(C)c1c(/C=N/C2CCCCC2)ccc2ncc([N+](=O)[O-])cc12

conformer: shape | relative energy (kJ/mol)
1: C1-P2-C4-C5 -131°; C4-C5-C6-N7 -175°; C6-N7-C8-C9 120°; C18-C19-N20-O21 0°; N7 on C8 equatorial | 0.0
2: C1-P2-C4-C5 -129°; C4-C5-C6-N7 -175°; C6-N7-C8-C9 -120°; C18-C19-N20-O21 -1°; N7 on C8 equatorial | 7.3
3: C1-P2-C4-C5 119°; C4-C5-C6-N7 -159°; C6-N7-C8-C9 120°; C18-C19-N20-O21 3°; N7 on C8 equatorial | 7.8
4: C1-P2-C4-C5 127°; C4-C5-C6-N7 177°; C6-N7-C8-C9 -115°; C18-C19-N20-O21 0° | 25.7

CP(C)c1c(/C=N\C2CCCCC2)ccc2ncc([N+](=O)[O-])cc12

1: C1-P2-C4-C5 -68°; C4-C5-C6-N7 -123°; C6-N7-C8-C9 123°; C18-C19-N20-O21 179°; N7 on C8 axial | 0.0
2: C1-P2-C4-C5 -66°; C4-C5-C6-N7 -120°; C6-N7-C8-C9 90°; C18-C19-N20-O21 0°; N7 on C8 axial | 4.0
3: C1-P2-C4-C5 -134°; C4-C5-C6-N7 -110°; C6-N7-C8-C9 -118°; C18-C19-N20-O21 -1° | 21.4

CP(C)c1c(Cl)cc(O)c(O)c1[C@H](N)C(F)F

1: C1-P2-C4-C5 -56°; C7-C8-O9-H25 180°; C8-C10-O11-H26 168°; C10-C12-C13-N14 32°; C12-C13-N14-H28 -170°; hydrogen bond O11-H···N14 1.74 Å | 0.0
2: C1-P2-C4-C5 -121°; C7-C8-O9-H25 180°; C8-C10-O11-H26 167°; C10-C12-C13-N14 40°; C12-C13-N14-H28 -174°; hydrogen bond O11-H···N14 1.80 Å | 17.8
3: C1-P2-C4-C5 -49°; C7-C8-O9-H25 -178°; C8-C10-O11-H26 -136°; C10-C12-C13-N14 50°; C12-C13-N14-H28 80° | 21.1
4: C1-P2-C4-C5 -53°; C7-C8-O9-H25 -179°; C8-C10-O11-H26 -141°; C10-C12-C13-N14 48°; C12-C13-N14-H28 91° | 29.4

CP(C)c1c(Cl)cccc1[P@](C)CCc1ccnnc1Cl

1: C1-P2-C4-C5 -57°; C9-C10-P11-C12 -5°; C10-P11-C13-C14 -160°; P11-C13-C14-C15 69°; C13-C14-C15-C16 -98° | 0.0
2: C1-P2-C4-C5 53°; C9-C10-P11-C12 -7°; C10-P11-C13-C14 32°; P11-C13-C14-C15 171°; C13-C14-C15-C16 98° | 7.4
3: C1-P2-C4-C5 -70°; C9-C10-P11-C12 -2°; C10-P11-C13-C14 48°; P11-C13-C14-C15 -75°; C13-C14-C15-C16 -53° | 7.5

CP(C)c1c(F)cn(C(N)=O)c1C#N

1: C1-P2-C4-C5 -51°; C7-N8-C9-N10 180°; N8-C9-N10-H22 1°; hydrogen bond N10-H···N14 2.29 Å | 0.0
2: C1-P2-C4-C5 -3°; C7-N8-C9-N10 -179°; N8-C9-N10-H22 0° | 6.0
3: C1-P2-C4-C5 -129°; C7-N8-C9-N10 180°; N8-C9-N10-H22 180° | 6.1
4: C1-P2-C4-C5 -50°; C7-N8-C9-N10 -21°; N8-C9-N10-H22 -173° | 19.6
5: C1-P2-C4-C5 131°; C7-N8-C9-N10 19°; N8-C9-N10-H22 29° | 20.6

CP(C)c1c(/N=C\[C@H]2CCOC2)cncc1Sc1cccnc1

1: C1-P2-C4-C5 -42°; C4-C5-N6-C7 -116°; N6-C7-C8-C9 61°; C15-C16-S17-C18 -122°; C16-S17-C18-C19 -136° | 0.0
2: C1-P2-C4-C5 -64°; C4-C5-N6-C7 -122°; N6-C7-C8-C9 130°; C15-C16-S17-C18 119°; C16-S17-C18-C19 135° | 0.9
3: C1-P2-C4-C5 -52°; C4-C5-N6-C7 -118°; N6-C7-C8-C9 130°; C15-C16-S17-C18 -2°; C16-S17-C18-C19 -90° | 3.8
4: C1-P2-C4-C5 176°; C4-C5-N6-C7 91°; N6-C7-C8-C9 118°; C15-C16-S17-C18 -101°; C16-S17-C18-C19 11° | 4.0
5: C1-P2-C4-C5 104°; C4-C5-N6-C7 116°; N6-C7-C8-C9 117°; C15-C16-S17-C18 -70°; C16-S17-C18-C19 -19° | 7.3